**Computed reaction thermochemistry (gas phase, 298.15 K, machine-learned potential, ±3 kJ/mol)**

| reaction | type | ΔH (kJ/mol) | Gibbs energy of reaction (kJ/mol) |
| --- | --- | --- | --- |
| O=C=C(CC(=O)O)OC(F)(F)F + C (methane) = CC(=C=O)OC(F)(F)F + CC(=O)O (acetic acid) | exchange of groups with methane | -2.6 | -14.1 |
| O=C=C(CC(=O)O)OC(F)(F)F + ClCl (chlorine) = O=C=C(OC(F)(F)F)C(Cl)C(=O)O + Cl (hydrogen chloride) | chlorination of a saturated carbon | -107.4 | -103.4 |
| O=C=C(CC(=O)O)OC(F)(F)F + CN (methylamine) = CNC(=O)CC(=C=O)OC(F)(F)F + O (water) | condensation of the acid with methylamine | -30.7 | -28.4 |
| O=C=C(CC(=O)O)OC(F)(F)F + CO (methanol) = COC(=O)CC(=C=O)OC(F)(F)F + O (water) | esterification with methanol | -21.0 | -15.3 |